Computed reaction thermochemistry (isolated molecules, 298.15 K, ±0.05 eV)

| reaction | ΔH (eV) |
| --- | --- |
| CCOc1c([N+](=O)[O-])ccc(OC)c1N=Nc1cc[nH]c1 + C -> CC + COc1ccc([N+](=O)[O-])c(OC)c1N=Nc1cc[nH]c1 | 0.297 |